**Calculated conformers of C[C@H]1C[C@@]1(NN)[C@@H](F)Oc1cnc(Br)c(Cl)c1 (gas phase, atoms numbered as in the SMILES, hydrogens last, machine-learned potential, ±0.4 kJ/mol)**

conformer,shape,energy above the lowest (kJ/mol)
1,C3-C4-N5-N6 -147°; C4-N5-N6-H25 85°; C3-C4-C7-F8 146°; C4-C7-O9-C10 167°; C7-O9-C10-C11 -165°,0.00
2,C3-C4-N5-N6 -148°; C4-N5-N6-H25 85°; C3-C4-C7-F8 146°; C4-C7-O9-C10 167°; C7-O9-C10-C11 15°,0.30
3,C3-C4-N5-N6 77°; C4-N5-N6-H25 33°; C3-C4-C7-F8 156°; C4-C7-O9-C10 166°; C7-O9-C10-C11 19°,1.74
4,C3-C4-N5-N6 59°; C4-N5-N6-H25 91°; C3-C4-C7-F8 12°; C4-C7-O9-C10 162°; C7-O9-C10-C11 -164°,7.28